# Calculated geometry of CC#CCOC=O, C5H6O2 (isolated molecules, Å, at the energy minimum)

13
C5H6O2
C -1.258 -2.635 0.919
C -0.788 -1.376 0.352
C -0.391 -0.336 -0.109
C 0.077 0.912 -0.691
O 1.189 1.388 0.096
C 1.716 2.531 -0.350
O 1.339 3.146 -1.309
H -2.290 -2.548 1.250
H -0.647 -2.914 1.775
H -1.199 -3.434 0.183
H -0.704 1.671 -0.691
H 0.407 0.772 -1.719
H 2.549 2.823 0.295

Rotational constants (GHz): 16.683, 0.950, 0.909